## Calculated reaction enthalpies from bond strengths (gas phase, 298.15 K, bond dissociation enthalpies in kcal/mol, from a machine-learned potential, ±0.6 kcal/mol)

C#CC1CCN(CO)CC1 + Cl -> C#CCl + OCN1CCCCC1
Broken: C-C in C#CC1CCN(CO)CC1 124.6, Cl-H in Cl 103.0
Formed: C-Cl in C#CCl 109.6, C-H in OCN1CCCCC1 99.2
ΔH = 227.6 - 208.8 = 18.8 kcal/mol

CN(CC(=O)O)C(=O)CC(N)=O + CCl -> CN(C)CC(=O)O + NC(=O)CC(=O)Cl
Broken: N-C in CN(CC(=O)O)C(=O)CC(N)=O 93.2, C-Cl in CCl 83.6
Formed: N-C in CN(C)CC(=O)O 78.7, C-Cl in NC(=O)CC(=O)Cl 83.7
ΔH = 176.8 - 162.4 = 14.4 kcal/mol